Conformers of OCCc1ccccc1/N=N/c1cccc2ccccc12 (calculated, isolated molecules, atoms numbered as in the SMILES, hydrogens last, machine-learned potential, ±0.4 kJ/mol)

conformer	shape	relative energy (kJ/mol)
1	H22-O1-C2-C3 -26°; O1-C2-C3-C4 78°; C2-C3-C4-C5 100°; C8-C9-N10-N11 23°; N10-N11-C12-C13 -2°; hydrogen bond O1-H···N10 1.95 Å	0.00
2	H22-O1-C2-C3 62°; O1-C2-C3-C4 -62°; C2-C3-C4-C5 98°; C8-C9-N10-N11 -21°; N10-N11-C12-C13 -21°	0.80
3	H22-O1-C2-C3 -61°; O1-C2-C3-C4 61°; C2-C3-C4-C5 -97°; C8-C9-N10-N11 -7°; N10-N11-C12-C13 -20°	1.35
4	H22-O1-C2-C3 -175°; O1-C2-C3-C4 -177°; C2-C3-C4-C5 102°; C8-C9-N10-N11 -17°; N10-N11-C12-C13 -17°	4.99
5	H22-O1-C2-C3 -58°; O1-C2-C3-C4 -69°; C2-C3-C4-C5 11°; C8-C9-N10-N11 23°; N10-N11-C12-C13 24°	12.12